**Calculated tautomeric equilibria (gas phase, 298.15 K, ±3 kJ/mol)**

tautomer A	tautomer B	ΔH (A to B) (kJ/mol)	ΔG (A to B) (kJ/mol)
C#Cc1cccc(NC(=O)CC=O)c1	C#Cc1cccc(NC(=O)C=CO)c1	-7	-3
C#Cc1cccc(NC(=O)CC=O)c1	C#Cc1cccc(N=C(O)C=CO)c1	54	56
C#Cc1cccc(NC(=O)CC=O)c1	C#Cc1cccc(N=C(O)CC=O)c1	50	51
C#Cc1cccc(NC(=O)CC=O)c1	C#Cc1cccc(NC(O)=CC=O)c1	18	23